Conformers of Fc1ccc(C(=S)Cc2ccco2)cc1, calculated (gas phase, atoms numbered as in the SMILES, hydrogens last, ±0.1 kcal/mol):

conformer: shape | relative energy (kcal/mol)
1: C4-C5-C6-S7 173°; C5-C6-C8-C9 74°; C6-C8-C9-C10 43° | 0.00
2: C4-C5-C6-S7 -179°; C5-C6-C8-C9 68°; C6-C8-C9-C10 44° | 0.01
3: C4-C5-C6-S7 174°; C5-C6-C8-C9 87°; C6-C8-C9-C10 92° | 0.58
4: C4-C5-C6-S7 18°; C5-C6-C8-C9 59°; C6-C8-C9-C10 -127° | 0.63